**Conformers (computed, gas phase, atoms numbered as in the SMILES, hydrogens last, from a machine-learned potential, ±0.4 kJ/mol)**

CCc1cc([C@@H](O)CO)ccn1:

{"conformer": "1", "shape": "C1-C2-C3-C4 -105°; C4-C5-C6-O7 -16°; C5-C6-O7-H20 168°; C5-C6-C8-O9 -179°; C6-C8-O9-H23 168°; hydrogen bond O7-H···O9 2.21 Å", "relative_energy_kj_per_mol": 0.00}
{"conformer": "2", "shape": "C1-C2-C3-C4 110°; C4-C5-C6-O7 163°; C5-C6-O7-H20 167°; C5-C6-C8-O9 -179°; C6-C8-O9-H23 166°; hydrogen bond O7-H···O9 2.21 Å", "relative_energy_kj_per_mol": 0.02}
{"conformer": "3", "shape": "C1-C2-C3-C4 -106°; C4-C5-C6-O7 165°; C5-C6-O7-H20 167°; C5-C6-C8-O9 -179°; C6-C8-O9-H23 165°; hydrogen bond O7-H···O9 2.21 Å", "relative_energy_kj_per_mol": 0.03}
{"conformer": "4", "shape": "C1-C2-C3-C4 109°; C4-C5-C6-O7 169°; C5-C6-O7-H20 88°; C5-C6-C8-O9 -69°; C6-C8-O9-H23 69°; hydrogen bond O7-H···O9 2.22 Å", "relative_energy_kj_per_mol": 0.41}
{"conformer": "5", "shape": "C1-C2-C3-C4 -106°; C4-C5-C6-O7 163°; C5-C6-O7-H20 160°; C5-C6-C8-O9 -174°; C6-C8-O9-H23 -77°; hydrogen bond O7-H···O9 2.21 Å", "relative_energy_kj_per_mol": 1.13}

C=CC[C@@H]1C=CCC1:

{"conformer": "1", "shape": "C1-C2-C3-C4 -119°; C2-C3-C4-C5 -179°", "relative_energy_kj_per_mol": 0.00}
{"conformer": "2", "shape": "C1-C2-C3-C4 117°; C2-C3-C4-C5 -67°", "relative_energy_kj_per_mol": 0.00}
{"conformer": "3", "shape": "C1-C2-C3-C4 -119°; C2-C3-C4-C5 -176°", "relative_energy_kj_per_mol": 0.17}
{"conformer": "4", "shape": "C1-C2-C3-C4 118°; C2-C3-C4-C5 61°", "relative_energy_kj_per_mol": 0.79}
{"conformer": "5", "shape": "C1-C2-C3-C4 117°; C2-C3-C4-C5 179°", "relative_energy_kj_per_mol": 1.07}